One bond to hydrogen stretched or pressed: calculated positions (Å) and forces (eV/Å, ±0.009); atoms in the order of the SMILES, hydrogens last

molecule,bond,relaxed length (Å),length (Å),"force on H, away from its neighbour (eV/Å)",energy above the relaxed shape (eV)
O=C(S)CC(=O)c1ccc(F)cc1,C4–H15,1.087,1.000,3.748,0.149
CC(C)[C@H]1N[C@H]1C,C1–H8,1.092,1.310,-3.884,0.522
Cc1ccc(COC(=O)C[N+](=O)[O-])cc1,C3–H19,1.083,1.407,-4.720,1.034
C=C[C@H]1N[C@@H]1[C@H]1CO1,C7–H16,1.083,0.996,3.873,0.155

**O=C(S)CC(=O)c1ccc(F)cc1**

O1: at (0.630, 3.203, 0.252); force (-0.022, 0.001, -0.025)
C2: at (0.023, 2.565, 1.072); force (0.022, -0.032, 0.106)
S3: at (0.568, 2.532, 2.760); force (0.009, 0.008, 0.009)
C4: at (-1.221, 1.757, 0.737); force (0.794, -0.661, 3.379)
C5: at (-1.005, 0.272, 0.986); force (0.010, -0.024, 0.091)
O6: at (-1.420, -0.231, 2.012); force (0.008, -0.009, -0.013)
C7: at (-0.262, -0.520, -0.026); force (-0.021, 0.045, 0.007)
C8: at (-0.176, -1.903, 0.151); force (-0.006, -0.047, 0.026)
C9: at (0.517, -2.687, -0.755); force (0.010, 0.003, -0.019)
C10: at (1.130, -2.061, -1.831); force (-0.005, 0.009, 0.003)
F11: at (1.804, -2.813, -2.709); force (0.002, -0.001, 0.000)
C12: at (1.075, -0.694, -2.031); force (0.000, -0.022, 0.001)
C13: at (0.365, 0.079, -1.121); force (0.007, 0.019, -0.004)
H14: at (-0.366, 1.676, 3.199); force (0.000, 0.001, -0.008)
H15: at (-1.449, 1.948, -0.218); force (-0.831, 0.705, -3.586)
H16: at (-2.036, 2.071, 1.385); force (0.032, -0.012, 0.047)
H17: at (-0.660, -2.347, 1.009); force (0.000, 0.012, -0.011)
H18: at (0.593, -3.758, -0.645); force (0.000, 0.002, 0.002)
H19: at (1.578, -0.255, -2.879); force (-0.001, 0.004, -0.008)
H20: at (0.331, 1.150, -1.263); force (-0.007, -0.003, 0.000)

**CC(C)[C@H]1N[C@H]1C**

C1: at (-0.248, -0.421, 1.878); force (-2.169, -2.381, 0.163)
C2: at (-0.506, 0.400, 0.620); force (-0.209, -0.238, 0.022)
C3: at (-1.894, 1.028, 0.640); force (-0.035, 0.029, 0.008)
C4: at (-0.358, -0.464, -0.603); force (0.006, 0.000, -0.033)
N5: at (-0.100, 0.223, -1.879); force (0.014, 0.004, -0.002)
C6: at (0.920, -0.683, -1.319); force (-0.025, -0.028, -0.014)
C7: at (2.223, -0.061, -0.911); force (0.040, 0.016, -0.012)
H8: at (-1.116, -1.398, 1.973); force (2.581, 2.891, -0.264)
H9: at (0.750, -0.858, 1.869); force (-0.126, -0.161, 0.003)
H10: at (-0.344, 0.197, 2.771); force (-0.150, -0.150, 0.034)
H11: at (0.230, 1.202, 0.559); force (0.044, 0.002, 0.049)
H12: at (-2.663, 0.254, 0.697); force (0.031, 0.002, 0.001)
H13: at (-2.017, 1.683, 1.503); force (0.008, -0.009, -0.010)
H14: at (-2.064, 1.612, -0.264); force (0.012, 0.002, 0.001)
H15: at (-1.061, -1.293, -0.637); force (0.002, 0.006, 0.021)
H16: at (-0.598, -0.234, -2.632); force (-0.002, 0.007, 0.002)
H17: at (1.016, -1.647, -1.806); force (-0.003, 0.012, 0.009)
H18: at (2.735, -0.678, -0.173); force (-0.003, -0.004, 0.006)
H19: at (2.069, 0.930, -0.493); force (-0.005, -0.004, 0.002)
H20: at (2.877, 0.043, -1.777); force (-0.013, 0.003, 0.016)

**Cc1ccc(COC(=O)C[N+](=O)[O-])cc1**

C1: at (-1.167, -0.439, 4.092); force (0.008, 0.025, 0.038)
C2: at (-1.106, -0.034, 2.647); force (-0.085, -0.386, 0.222)
C3: at (-1.334, -0.973, 1.639); force (-0.875, -3.757, 0.932)
C4: at (-1.264, -0.617, 0.299); force (-0.095, -0.386, 0.041)
C5: at (-0.963, 0.696, -0.064); force (0.015, 0.069, 0.074)
C6: at (-0.852, 1.093, -1.503); force (0.020, -0.054, 0.006)
O7: at (0.529, 1.016, -1.959); force (-0.004, 0.017, 0.000)
C8: at (0.933, -0.185, -2.373); force (0.003, -0.002, 0.000)
O9: at (0.259, -1.172, -2.455); force (-0.003, 0.003, -0.005)
C10: at (2.403, -0.106, -2.729); force (0.001, 0.000, -0.022)
N11: at (2.840, -1.415, -3.275); force (0.020, -0.032, -0.006)
O12: at (3.270, -2.232, -2.477); force (-0.009, 0.025, -0.013)
O13: at (2.722, -1.578, -4.478); force (-0.006, 0.008, 0.020)
C14: at (-0.741, 1.639, 0.936); force (-0.010, 0.001, 0.014)
C15: at (-0.813, 1.276, 2.276); force (0.006, 0.013, -0.090)
H16: at (-1.111, 0.428, 4.747); force (0.002, 0.010, -0.005)
H17: at (-0.340, -1.104, 4.342); force (-0.010, 0.003, -0.021)
H18: at (-2.092, -0.972, 4.309); force (0.003, -0.002, -0.023)
H19: at (-1.641, -2.301, 1.988); force (1.033, 4.459, -1.154)
H20: at (-1.433, -1.356, -0.471); force (0.009, 0.011, -0.010)
H21: at (-1.112, 2.136, -1.647); force (-0.012, 0.017, 0.000)
H22: at (-1.460, 0.462, -2.146); force (-0.006, -0.008, 0.000)
H23: at (2.569, 0.648, -3.491); force (-0.004, -0.011, 0.007)
H24: at (2.990, 0.098, -1.839); force (-0.002, 0.001, 0.012)
H25: at (-0.517, 2.662, 0.667); force (0.007, 0.012, -0.006)
H26: at (-0.643, 2.021, 3.043); force (-0.006, -0.039, -0.007)

**C=C[C@H]1N[C@@H]1[C@H]1CO1**

C1: at (1.318, -1.161, -2.343); force (0.000, 0.000, 0.007)
C2: at (1.514, -0.425, -1.249); force (0.010, 0.011, 0.001)
C3: at (0.627, -0.457, -0.075); force (-0.012, -0.014, -0.002)
N4: at (1.270, -0.206, 1.236); force (0.001, -0.013, 0.009)
C5: at (0.332, 0.778, 0.686); force (-0.009, 0.001, -0.006)
C6: at (-0.995, 0.955, 1.338); force (-0.033, 0.008, 0.083)
C7: at (-2.242, 0.639, 0.645); force (-0.253, 1.340, 3.466)
O8: at (-1.703, -0.250, 1.630); force (0.058, -0.022, 0.052)
H9: at (0.484, -1.846, -2.416); force (-0.004, 0.000, -0.001)
H10: at (1.988, -1.099, -3.188); force (0.002, -0.003, -0.004)
H11: at (2.361, 0.247, -1.181); force (-0.002, -0.004, -0.004)
H12: at (-0.160, -1.202, -0.085); force (0.010, 0.003, -0.001)
H13: at (0.778, -0.760, 1.930); force (0.005, 0.008, -0.008)
H14: at (0.805, 1.699, 0.368); force (0.007, 0.010, -0.005)
H15: at (-1.029, 1.684, 2.141); force (0.003, -0.017, -0.010)
H16: at (-2.194, 0.300, -0.290); force (0.199, -1.336, -3.630)
H17: at (-3.160, 1.132, 0.936); force (0.020, 0.028, 0.052)